**Conformers (computed, gas phase, atoms numbered as in the SMILES, hydrogens last, ±0.1 kcal/mol)**

COCCC(F)F:

conformer: shape, ΔE (kcal/mol)
- 1: C1-O2-C3-C4 179°; O2-C3-C4-C5 -63°; C3-C4-C5-F6 180°, 0.00
- 2: C1-O2-C3-C4 180°; O2-C3-C4-C5 179°; C3-C4-C5-F6 -59°, 1.41
- 3: C1-O2-C3-C4 81°; O2-C3-C4-C5 63°; C3-C4-C5-F6 67°, 1.73
- 4: C1-O2-C3-C4 -77°; O2-C3-C4-C5 -173°; C3-C4-C5-F6 178°, 2.77
- 5: C1-O2-C3-C4 179°; O2-C3-C4-C5 66°; C3-C4-C5-F6 165°, 2.84

COCC[C@H](F)c1ccccc1:

- 1: C1-O2-C3-C4 -178°; O2-C3-C4-C5 57°; C3-C4-C5-F6 180°; C4-C5-C7-C8 81°, 0.00
- 2: C1-O2-C3-C4 177°; O2-C3-C4-C5 -65°; C3-C4-C5-F6 -62°; C4-C5-C7-C8 -89°, 0.27
- 3: C1-O2-C3-C4 178°; O2-C3-C4-C5 -65°; C3-C4-C5-F6 -63°; C4-C5-C7-C8 -79°, 0.31
- 4: C1-O2-C3-C4 72°; O2-C3-C4-C5 54°; C3-C4-C5-F6 -177°; C4-C5-C7-C8 85°, 1.41
- 5: C1-O2-C3-C4 -177°; O2-C3-C4-C5 -175°; C3-C4-C5-F6 -60°; C4-C5-C7-C8 102°, 1.58

COCC[C@H](F)c1cccs1:

- 1: C1-O2-C3-C4 -177°; O2-C3-C4-C5 58°; C3-C4-C5-F6 179°; C4-C5-C7-C8 -110°, 0.00
- 2: C1-O2-C3-C4 178°; O2-C3-C4-C5 -63°; C3-C4-C5-F6 -61°; C4-C5-C7-C8 -125°, 0.25
- 3: C1-O2-C3-C4 -176°; O2-C3-C4-C5 56°; C3-C4-C5-F6 178°; C4-C5-C7-C8 75°, 0.61
- 4: C1-O2-C3-C4 -178°; O2-C3-C4-C5 -176°; C3-C4-C5-F6 -59°; C4-C5-C7-C8 -130°, 1.51
- 5: C1-O2-C3-C4 178°; O2-C3-C4-C5 175°; C3-C4-C5-F6 -179°; C4-C5-C7-C8 -121°, 1.63